Isomers, calculated (gas phase, 298.15 K)

C15H24BN3O4 (±1 kcal/mol)

| isomer | ΔH relative to the lowest isomer listed (kcal/mol) |
| --- | --- |
| CN1CC[C@H](B(O)O)[C@]2([C@@H](O)c3cncnc3)C[C@@H](CO)C[C@H]12 | 9.5 |
| CC[C@H]1C[C@H](NC(C)=O)[C@@H](/C=N/c2cnco2)CC[C@H]1B(O)O | 0.0 |

C9H10BrN (±0.2 kcal/mol)

| isomer | ΔH relative to the lowest isomer listed (kcal/mol) |
| --- | --- |
| Cc1ccc([C@H]2N[C@H]2Br)cc1 | 1.4 |
| Cc1ccc([C@H]2N[C@@H]2Br)cc1 | 0.0 |

C9H14F2O (±0.2 kcal/mol)

| isomer | ΔH relative to the lowest isomer listed (kcal/mol) |
| --- | --- |
| CC(=O)C[C@H]1CC[C@H](C(F)F)C1 | 0.3 |
| CC(=O)C[C@H]1CC[C@@H](C(F)F)C1 | 0.0 |

C13H26N2OS (±0.7 kcal/mol)

| isomer | ΔH relative to the lowest isomer listed (kcal/mol) |
| --- | --- |
| CN(C)C1(N(C)[C@]2(C)COSC2)CCCCC1 | 49.2 |
| CN(C)/C=C/[C@H]1NCC[C@@H](C(C)(C)C)[C@@]1(O)S | 20.2 |
| N[C@@H]1CC[C@H](NC[C@]2(CCO)CCCS2)CC1 | 0.0 |

C8H8 (±0.4 kcal/mol)

| isomer | ΔH relative to the lowest isomer listed (kcal/mol) |
| --- | --- |
| C#CC1C=CCC=C1 | 51.0 |
| C=Cc1ccccc1 | 0.0 |

C2H4ClNO (±0.15 kcal/mol)

| isomer | ΔH relative to the lowest isomer listed (kcal/mol) |
| --- | --- |
| O/N=C\CCl | 0.4 |
| O/N=C/CCl | 0.0 |